Reaction enthalpies from bond strengths (computed, gas phase, 298.15 K, bond dissociation enthalpies in kJ/mol, ±2 kJ/mol)

NCc1ncccc1O + CCl (chloromethane) -> CCc1ncccc1O + NCl
Broken: C-N in NCc1ncccc1O 334.5, C-Cl in CCl (chloromethane) 349.7
Formed: C-C in CCc1ncccc1O 327.6, N-Cl in NCl 256.4
ΔH = 684.2 - 584.0 = 100.2 kJ/mol

C#Cc1ccc(S)o1 + ClCl (chlorine) -> C#Cc1cc(Cl)c(S)o1 + Cl (hydrogen chloride)
Broken: C-H in C#Cc1ccc(S)o1 504.2, Cl-Cl in ClCl (chlorine) 242.0
Formed: C-Cl in C#Cc1cc(Cl)c(S)o1 421.3, H-Cl in Cl (hydrogen chloride) 431.1
ΔH = 746.2 - 852.4 = -106.2 kJ/mol

CC1CC(S(C)(=O)=O)S1 + O (water) -> CS(=O)(=O)O + CC1CCS1
Broken: S-C in CC1CC(S(C)(=O)=O)S1 281.1, O-H in O (water) 496.4
Formed: S-O in CS(=O)(=O)O 378.3, C-H in CC1CCS1 391.4
ΔH = 777.5 - 769.7 = 7.8 kJ/mol

O=C(O)CC=NCCl + C (methane) -> CC=NCCl + CC(=O)O (acetic acid)
Broken: C-C in O=C(O)CC=NCCl 364.0, C-H in C (methane) 438.0
Formed: C-C in CC=NCCl 387.8, C-H in CC(=O)O (acetic acid) 412.6
ΔH = 802.0 - 800.4 = 1.6 kJ/mol